Computed proton affinities (isolated molecules, 298.15 K, machine-learned potential, ±0.5 kcal/mol):

SC1CCN(Br)CC1

| ion formed | atom | proton affinity (kcal/mol) |
| --- | --- | --- |
| SC1CC[NH+](Br)CC1 | N | 214.6 |
| [SH2+]C1CCN(Br)CC1 | S | 189.4 |

SC1CCN(Cl)CC1

| ion formed | atom | proton affinity (kcal/mol) |
| --- | --- | --- |
| SC1CC[NH+](Cl)CC1 | N | 211.7 |
| [SH2+]C1CCN(Cl)CC1 | S | 189.0 |